Computed conformers (gas phase, atoms numbered as in the SMILES, hydrogens last, ±0.4 kJ/mol):

**O=C[C@H](/C=C/[C@H]1CO1)c1cccs1**

| conformer | shape | energy above the lowest (kJ/mol) |
| --- | --- | --- |
| 1 | O1-C2-C3-C4 6°; C2-C3-C4-C5 -125°; C4-C5-C6-C7 -66°; C2-C3-C9-C10 46° | 0.0 |
| 2 | O1-C2-C3-C4 -120°; C2-C3-C4-C5 117°; C4-C5-C6-C7 -67°; C2-C3-C9-C10 -89° | 1.6 |
| 3 | O1-C2-C3-C4 -113°; C2-C3-C4-C5 13°; C4-C5-C6-C7 -70°; C2-C3-C9-C10 -89° | 2.1 |
| 4 | O1-C2-C3-C4 -104°; C2-C3-C4-C5 -129°; C4-C5-C6-C7 -71°; C2-C3-C9-C10 -119° | 2.9 |
| 5 | O1-C2-C3-C4 7°; C2-C3-C4-C5 125°; C4-C5-C6-C7 -71°; C2-C3-C9-C10 47° | 3.1 |

**O=C[C@H](/C=C/[C@@H]1CO1)c1cccs1**

| conformer | shape | energy above the lowest (kJ/mol) |
| --- | --- | --- |
| 1 | O1-C2-C3-C4 -118°; C2-C3-C4-C5 116°; C4-C5-C6-C7 68°; C2-C3-C9-C10 122° | 0.0 |
| 2 | O1-C2-C3-C4 -112°; C2-C3-C4-C5 13°; C4-C5-C6-C7 68°; C2-C3-C9-C10 -97° | 0.6 |
| 3 | O1-C2-C3-C4 -118°; C2-C3-C4-C5 112°; C4-C5-C6-C7 71°; C2-C3-C9-C10 -92° | 1.2 |
| 4 | O1-C2-C3-C4 -105°; C2-C3-C4-C5 -120°; C4-C5-C6-C7 70°; C2-C3-C9-C10 55° | 2.1 |
| 5 | O1-C2-C3-C4 -2°; C2-C3-C4-C5 -13°; C4-C5-C6-C7 71°; C2-C3-C9-C10 -93° | 5.2 |

**O=C[C@H](/C=C\[C@@H]1CO1)c1cccs1**

| conformer | shape | energy above the lowest (kJ/mol) |
| --- | --- | --- |
| 1 | O1-C2-C3-C4 1°; C2-C3-C4-C5 148°; C4-C5-C6-C7 72°; C2-C3-C9-C10 -114° | 0.0 |
| 2 | O1-C2-C3-C4 3°; C2-C3-C4-C5 58°; C4-C5-C6-C7 96°; C2-C3-C9-C10 62° | 5.2 |
| 3 | O1-C2-C3-C4 108°; C2-C3-C4-C5 90°; C4-C5-C6-C7 58°; C2-C3-C9-C10 45° | 7.3 |
| 4 | O1-C2-C3-C4 -120°; C2-C3-C4-C5 113°; C4-C5-C6-C7 -61°; C2-C3-C9-C10 -40° | 8.2 |

**O=C[C@H](/C=C/CC(=O)O)C(=O)O**

| conformer | shape | energy above the lowest (kJ/mol) |
| --- | --- | --- |
| 1 | O1-C2-C3-C4 -98°; C2-C3-C4-C5 -100°; C4-C5-C6-C7 127°; C5-C6-C7-O8 8°; C6-C7-O9-H19 -179° | 0.0 |
| 2 | O1-C2-C3-C4 -100°; C2-C3-C4-C5 -96°; C4-C5-C6-C7 -129°; C5-C6-C7-O8 -8°; C6-C7-O9-H19 179° | 1.5 |
| 3 | O1-C2-C3-C4 113°; C2-C3-C4-C5 -18°; C4-C5-C6-C7 -125°; C5-C6-C7-O8 -5°; C6-C7-O9-H19 180°; hydrogen bond O12-H···O1 1.76 Å | 2.1 |
| 4 | O1-C2-C3-C4 -8°; C2-C3-C4-C5 132°; C4-C5-C6-C7 130°; C5-C6-C7-O8 13°; C6-C7-O9-H19 -179° | 2.5 |
| 5 | O1-C2-C3-C4 118°; C2-C3-C4-C5 -24°; C4-C5-C6-C7 -124°; C5-C6-C7-O8 -4°; C6-C7-O9-H19 179° | 4.8 |

**O=C[C@H](/C=C/CC(=O)O)CCl**

| conformer | shape | energy above the lowest (kJ/mol) |
| --- | --- | --- |
| 1 | O1-C2-C3-C4 117°; C2-C3-C4-C5 104°; C4-C5-C6-C7 -132°; C5-C6-C7-O8 -17°; C6-C7-O9-H18 178° | 0.0 |
| 2 | O1-C2-C3-C4 122°; C2-C3-C4-C5 -24°; C4-C5-C6-C7 -123°; C5-C6-C7-O8 -5°; C6-C7-O9-H18 179° | 0.7 |
| 3 | O1-C2-C3-C4 117°; C2-C3-C4-C5 113°; C4-C5-C6-C7 -116°; C5-C6-C7-O8 127°; C6-C7-O9-H18 180° | 1.5 |
| 4 | O1-C2-C3-C4 146°; C2-C3-C4-C5 106°; C4-C5-C6-C7 127°; C5-C6-C7-O8 5°; C6-C7-O9-H18 -179° | 1.9 |
| 5 | O1-C2-C3-C4 -88°; C2-C3-C4-C5 -114°; C4-C5-C6-C7 -128°; C5-C6-C7-O8 -9°; C6-C7-O9-H18 179° | 3.3 |

**O=C[C@H](/C=C\CC(=O)O)[N+](=O)[O-]**

| conformer | shape | energy above the lowest (kJ/mol) |
| --- | --- | --- |
| 1 | O1-C2-C3-C4 -93°; C2-C3-C4-C5 85°; C4-C5-C6-C7 153°; C5-C6-C7-O8 12°; C6-C7-O9-H19 -178° | 0.0 |
| 2 | O1-C2-C3-C4 -95°; C2-C3-C4-C5 79°; C4-C5-C6-C7 -107°; C5-C6-C7-O8 -4°; C6-C7-O9-H19 -179° | 1.1 |
| 3 | O1-C2-C3-C4 -96°; C2-C3-C4-C5 81°; C4-C5-C6-C7 -118°; C5-C6-C7-O8 -2°; C6-C7-O9-H19 -180° | 1.2 |
| 4 | O1-C2-C3-C4 -26°; C2-C3-C4-C5 149°; C4-C5-C6-C7 152°; C5-C6-C7-O8 7°; C6-C7-O9-H19 -179° | 3.6 |
| 5 | O1-C2-C3-C4 -28°; C2-C3-C4-C5 123°; C4-C5-C6-C7 -87°; C5-C6-C7-O8 -96°; C6-C7-O9-H19 -175° | 4.0 |